Molecules relaxed and distorted, calculated positions (bohr). Atoms in the order of the SMILES, hydrogens last

C=CO[C@@H](N)/C=C\[Si](C)(C)C:

Relaxed:
C1: at (5.974, -4.610, 0.745)
C2: at (6.884, -2.289, 1.141)
O3: at (5.654, -0.052, 1.049)
C4: at (2.981, -0.157, 0.564)
N5: at (1.518, -1.056, 2.662)
C6: at (2.237, 2.503, -0.111)
C7: at (-0.122, 3.252, -0.632)
Si8: at (-3.121, 1.377, -0.863)
C9: at (-5.154, 3.174, -3.130)
C10: at (-4.754, 1.223, 2.259)
C11: at (-2.605, -1.867, -2.159)
H12: at (4.032, -5.016, 0.270)
H13: at (7.268, -6.179, 0.870)
H14: at (8.853, -1.996, 1.604)
H15: at (2.697, -1.429, -1.035)
H16: at (2.161, -2.748, 3.277)
H17: at (1.623, 0.191, 4.107)
H18: at (3.804, 3.822, -0.144)
H19: at (-0.313, 5.255, -1.059)
H20: at (-6.996, 2.273, -3.344)
H21: at (-5.474, 5.104, -2.479)
H22: at (-4.285, 3.276, -4.996)
H23: at (-3.652, 0.111, 3.594)
H24: at (-6.612, 0.349, 2.062)
H25: at (-5.026, 3.107, 3.049)
H26: at (-1.649, -3.076, -0.796)
H27: at (-1.494, -1.816, -3.895)
H28: at (-4.425, -2.726, -2.612)

0.0090 hartree higher:
C1: at (5.974, -4.610, 0.745)
C2: at (6.884, -2.289, 1.141)
O3: at (5.654, -0.052, 1.049)
C4: at (2.981, -0.157, 0.564)
N5: at (1.518, -1.056, 2.662)
C6: at (2.237, 2.503, -0.111)
C7: at (-0.122, 3.252, -0.632)
Si8: at (-3.121, 1.377, -0.863)
C9: at (-5.154, 3.174, -3.130)
C10: at (-4.754, 1.223, 2.259)
C11: at (-2.700, -1.746, -2.296)
H12: at (4.032, -5.016, 0.270)
H13: at (7.268, -6.179, 0.870)
H14: at (8.853, -1.996, 1.604)
H15: at (2.697, -1.429, -1.035)
H16: at (2.161, -2.748, 3.277)
H17: at (1.623, 0.191, 4.107)
H18: at (3.804, 3.822, -0.144)
H19: at (-0.313, 5.255, -1.059)
H20: at (-6.996, 2.273, -3.344)
H21: at (-5.474, 5.104, -2.479)
H22: at (-4.285, 3.276, -4.996)
H23: at (-3.652, 0.111, 3.594)
H24: at (-6.612, 0.349, 2.062)
H25: at (-5.026, 3.107, 3.049)
H26: at (-1.649, -3.076, -0.796)
H27: at (-1.494, -1.816, -3.895)
H28: at (-4.425, -2.726, -2.612)

CCc1cccc([C@@H]2CO2)c1:

0.0168 hartree higher:
C1: at (3.257, 2.135, -4.394)
C2: at (2.806, 3.176, -1.755)
C3: at (1.773, 1.241, 0.054)
C4: at (3.535, -0.130, 1.388)
C5: at (2.702, -2.060, 3.115)
C6: at (0.083, -2.524, 3.317)
C7: at (-1.617, -1.145, 1.975)
C8: at (-4.440, -1.620, 2.113)
C9: at (-6.049, -1.860, -0.123)
O10: at (-6.055, 0.293, 1.306)
C11: at (-0.731, 0.776, 0.217)
H12: at (4.629, 0.536, -4.324)
H13: at (1.468, 1.365, -5.196)
H14: at (4.017, 3.511, -5.675)
H15: at (1.430, 4.678, -1.956)
H16: at (4.496, 4.068, -1.039)
H17: at (5.494, 0.206, 1.199)
H18: at (3.987, -3.216, 4.176)
H19: at (-0.718, -4.001, 4.506)
H20: at (-5.024, -2.575, 3.868)
H21: at (-5.089, -1.768, -1.980)
H22: at (-7.669, -3.071, -0.010)
H23: at (-2.132, 1.925, -0.668)

Relaxed:
C1: at (3.206, 2.108, -4.422)
C2: at (2.769, 3.214, -1.789)
C3: at (1.822, 1.247, 0.031)
C4: at (3.511, -0.217, 1.429)
C5: at (2.639, -2.083, 3.056)
C6: at (0.061, -2.516, 3.302)
C7: at (-1.650, -1.085, 1.905)
C8: at (-4.398, -1.598, 2.125)
C9: at (-5.987, -1.945, -0.118)
O10: at (-6.078, 0.346, 1.299)
C11: at (-0.758, 0.791, 0.289)
H12: at (4.575, 0.575, -4.345)
H13: at (1.452, 1.348, -5.187)
H14: at (3.909, 3.541, -5.722)
H15: at (1.403, 4.755, -1.908)
H16: at (4.528, 4.016, -1.076)
H17: at (5.521, 0.128, 1.255)
H18: at (3.968, -3.188, 4.145)
H19: at (-0.623, -3.954, 4.585)
H20: at (-4.987, -2.529, 3.854)
H21: at (-5.106, -1.785, -1.960)
H22: at (-7.669, -3.103, -0.006)
H23: at (-2.109, 1.933, -0.743)

CCCC(=S)N(C)C:

0.1369 hartree higher:
C1: at (-1.080, 3.147, -4.724)
C2: at (-1.098, 2.294, -2.145)
C3: at (-0.812, -0.555, -1.749)
C4: at (-1.393, -1.528, 0.831)
S5: at (-4.249, -2.352, 1.693)
N6: at (0.433, -1.585, 2.293)
C7: at (3.034, -0.590, 1.617)
C8: at (0.489, -2.148, 4.850)
H9: at (-2.463, 1.856, -5.897)
H10: at (0.784, 2.270, -5.751)
H11: at (-1.066, 5.171, -5.051)
H12: at (0.131, 3.111, -0.865)
H13: at (-2.889, 2.798, -1.118)
H14: at (-2.348, -1.409, -2.995)
H15: at (0.746, -1.394, -2.418)
H16: at (3.543, 0.569, 2.927)
H17: at (3.328, 0.043, -0.313)
H18: at (4.677, -2.117, 2.010)
H19: at (-1.170, -1.083, 5.663)
H20: at (-0.553, -4.264, 5.058)
H21: at (1.889, -2.371, 5.841)

Relaxed:
C1: at (-0.947, 3.067, -4.829)
C2: at (-1.188, 2.205, -2.097)
C3: at (-1.016, -0.671, -1.872)
C4: at (-1.391, -1.562, 0.812)
S5: at (-4.257, -2.414, 1.768)
N6: at (0.609, -1.564, 2.371)
C7: at (3.109, -0.630, 1.731)
C8: at (0.296, -2.382, 4.975)
H9: at (-2.432, 2.235, -5.987)
H10: at (0.864, 2.498, -5.630)
H11: at (-1.093, 5.113, -4.985)
H12: at (0.275, 3.098, -0.947)
H13: at (-2.999, 2.798, -1.316)
H14: at (-2.523, -1.516, -2.984)
H15: at (0.772, -1.346, -2.653)
H16: at (3.597, 0.950, 2.963)
H17: at (3.185, 0.014, -0.207)
H18: at (4.505, -2.120, 1.997)
H19: at (-0.920, -1.076, 6.006)
H20: at (-0.596, -4.233, 5.027)
H21: at (2.149, -2.461, 5.856)

FCc1ccc(F)cc1:

Relaxed:
F1: at (-0.664, 1.223, 5.522)
C2: at (0.279, -0.768, 4.119)
C3: at (0.081, -0.240, 1.336)
C4: at (-0.903, 2.022, 0.436)
C5: at (-1.062, 2.473, -2.153)
C6: at (-0.218, 0.631, -3.796)
F7: at (-0.357, 1.055, -6.295)
C8: at (0.771, -1.642, -2.959)
C9: at (0.912, -2.062, -0.375)
H10: at (-0.797, -2.450, 4.626)
H11: at (2.244, -1.041, 4.675)
H12: at (-1.550, 3.436, 1.756)
H13: at (-1.820, 4.216, -2.888)
H14: at (1.407, -3.030, -4.311)
H15: at (1.680, -3.830, 0.309)

0.2134 hartree higher:
F1: at (-0.470, 1.403, 5.442)
C2: at (0.056, -0.777, 4.351)
C3: at (-0.031, -0.011, 1.511)
C4: at (-1.131, 2.216, 0.226)
C5: at (-1.113, 2.642, -1.995)
C6: at (-0.218, 0.574, -3.714)
F7: at (-0.093, 1.196, -6.068)
C8: at (0.577, -1.535, -2.827)
C9: at (1.111, -2.141, -0.117)
H10: at (-1.037, -2.610, 4.759)
H11: at (2.471, -1.097, 4.470)
H12: at (-1.604, 3.053, 1.637)
H13: at (-1.588, 3.988, -3.289)
H14: at (1.074, -3.273, -4.220)
H15: at (2.007, -3.712, 0.153)

C1=CCN(c2ccncc2)C=C1:

0.0108 hartree higher:
C1: at (-3.030, -4.649, 2.505)
C2: at (-0.545, -4.859, 2.076)
C3: at (0.776, -3.087, 0.290)
N4: at (-0.530, -0.661, 0.188)
C5: at (0.770, 1.477, -0.582)
C6: at (-0.237, 3.906, -0.260)
C7: at (1.145, 5.974, -1.067)
N8: at (3.429, 5.850, -2.140)
C9: at (4.376, 3.532, -2.423)
C10: at (3.160, 1.321, -1.701)
C11: at (-3.149, -0.663, 0.316)
C12: at (-4.599, -2.590, 1.359)
H13: at (-3.987, -5.964, 3.739)
H14: at (0.570, -6.335, 2.940)
H15: at (2.695, -2.745, 0.948)
H16: at (0.915, -3.926, -1.609)
H17: at (-2.032, 4.197, 0.665)
H18: at (0.376, 7.853, -0.813)
H19: at (6.222, 3.417, -3.298)
H20: at (4.061, -0.472, -2.060)
H21: at (-4.080, 0.972, -0.469)
H22: at (-6.471, -2.543, 1.397)

Relaxed:
C1: at (-3.030, -4.649, 2.505)
C2: at (-0.545, -4.859, 2.076)
C3: at (0.776, -3.087, 0.290)
N4: at (-0.530, -0.661, 0.188)
C5: at (0.770, 1.477, -0.582)
C6: at (-0.237, 3.906, -0.260)
C7: at (1.145, 5.974, -1.067)
N8: at (3.429, 5.850, -2.140)
C9: at (4.376, 3.532, -2.423)
C10: at (3.160, 1.321, -1.701)
C11: at (-3.149, -0.663, 0.316)
C12: at (-4.436, -2.595, 1.355)
H13: at (-3.987, -5.964, 3.739)
H14: at (0.570, -6.335, 2.940)
H15: at (2.695, -2.745, 0.948)
H16: at (0.915, -3.926, -1.609)
H17: at (-2.032, 4.197, 0.665)
H18: at (0.376, 7.853, -0.813)
H19: at (6.222, 3.417, -3.298)
H20: at (4.061, -0.472, -2.060)
H21: at (-4.080, 0.972, -0.469)
H22: at (-6.471, -2.543, 1.397)

O=C(O)C/C(=C/O)C1CC1:

Relaxed:
O1: at (1.296, -2.819, -3.885)
C2: at (1.562, -0.576, -4.114)
O3: at (3.047, 0.453, -5.916)
C4: at (0.344, 1.444, -2.511)
C5: at (-1.156, 0.393, -0.356)
C6: at (-3.656, 0.755, -0.273)
O7: at (-5.244, -0.161, 1.518)
C8: at (0.195, -1.107, 1.598)
C9: at (-0.148, -0.517, 4.378)
C10: at (2.293, 0.112, 3.076)
H11: at (3.742, -0.945, -6.861)
H12: at (-0.831, 2.593, -3.758)
H13: at (1.866, 2.675, -1.853)
H14: at (-4.655, 1.845, -1.683)
H15: at (-4.248, -1.122, 2.699)
H16: at (0.496, -3.076, 1.132)
H17: at (-0.156, -2.074, 5.695)
H18: at (-1.355, 1.054, 4.872)
H19: at (2.663, 2.088, 2.721)
H20: at (3.936, -1.014, 3.513)

0.0118 hartree higher:
O1: at (1.313, -2.817, -3.879)
C2: at (1.558, -0.537, -4.138)
O3: at (3.046, 0.409, -5.928)
C4: at (0.336, 1.389, -2.529)
C5: at (-1.168, 0.369, -0.295)
C6: at (-3.694, 0.746, -0.271)
O7: at (-5.211, -0.181, 1.558)
C8: at (0.222, -1.186, 1.606)
C9: at (-0.111, -0.459, 4.396)
C10: at (2.255, 0.057, 3.005)
H11: at (3.741, -0.889, -6.899)
H12: at (-0.864, 2.585, -3.829)
H13: at (1.871, 2.685, -1.920)
H14: at (-4.631, 1.876, -1.716)
H15: at (-4.225, -1.115, 2.683)
H16: at (0.487, -3.108, 1.175)
H17: at (-0.134, -2.127, 5.707)
H18: at (-1.391, 1.042, 4.827)
H19: at (2.657, 2.051, 2.768)
H20: at (3.934, -1.013, 3.485)

c1ccc(O[C@@H]2N[C@H]2c2ccco2)cc1:

Relaxed:
C1: at (4.856, 0.337, 7.301)
C2: at (3.141, -1.388, 6.318)
C3: at (2.075, -1.027, 3.936)
C4: at (2.740, 1.102, 2.548)
O5: at (1.800, 1.644, 0.196)
C6: at (-0.156, 0.135, -0.658)
N7: at (0.555, -2.249, -1.819)
C8: at (-0.405, -0.147, -3.411)
C9: at (-2.897, -0.330, -4.598)
C10: at (-3.813, 0.458, -6.858)
C11: at (-6.420, -0.270, -6.917)
C12: at (-6.878, -1.450, -4.697)
O13: at (-4.748, -1.510, -3.247)
C14: at (4.459, 2.843, 3.515)
C15: at (5.512, 2.455, 5.881)
H16: at (5.677, 0.036, 9.145)
H17: at (2.631, -3.047, 7.394)
H18: at (0.786, -2.411, 3.179)
H19: at (-1.846, 0.189, 0.501)
H20: at (-0.850, -3.528, -1.558)
H21: at (1.035, 0.723, -4.567)
H22: at (-2.762, 1.434, -8.299)
H23: at (-7.760, 0.040, -8.412)
H24: at (-8.523, -2.322, -3.888)
H25: at (4.942, 4.477, 2.389)
H26: at (6.847, 3.810, 6.622)

0.2405 hartree higher:
C1: at (4.756, 0.158, 7.122)
C2: at (2.999, -1.363, 6.251)
C3: at (2.187, -0.967, 3.882)
C4: at (2.640, 1.045, 2.349)
O5: at (1.962, 1.774, 0.084)
C6: at (-0.169, 0.019, -0.697)
N7: at (0.390, -2.502, -1.802)
C8: at (-0.378, -0.374, -3.377)
C9: at (-2.960, -0.657, -4.868)
C10: at (-3.648, 0.585, -6.991)
C11: at (-6.277, -0.118, -6.916)
C12: at (-7.007, -1.520, -4.551)
O13: at (-4.665, -1.631, -3.217)
C14: at (4.421, 2.653, 3.365)
C15: at (5.535, 2.547, 6.057)
H16: at (5.740, 0.278, 8.985)
H17: at (2.697, -3.101, 7.616)
H18: at (0.860, -2.461, 3.127)
H19: at (-1.751, 0.269, 0.545)
H20: at (-0.714, -3.512, -1.396)
H21: at (1.016, 0.770, -4.825)
H22: at (-2.554, 1.545, -8.212)
H23: at (-7.900, -0.127, -8.481)
H24: at (-8.434, -2.196, -3.670)
H25: at (4.979, 4.545, 2.455)
H26: at (6.760, 4.011, 6.574)